## Calculated tautomeric equilibria (gas phase, 298.15 K, ±0.02 eV)

tautomer A: tautomer B, ΔH (A to B) (eV), ΔG (A to B) (eV)
- C=C(O)Oc1ccncc1C(=O)O: CC(=O)Oc1ccncc1C(=O)O, -1.066, -1.094
- C=C(O)Oc1ccncc1C(C)C: CC(=O)Oc1ccncc1C(C)C, -1.067, -1.089
- C=C(O)Oc1ccncc1C(F)(F)F: CC(=O)Oc1ccncc1C(F)(F)F, -1.080, -1.102
- C=C(O)Oc1ccncc1C(=N)O: CC(=O)Oc1ccncc1C(N)=O, -1.583, -1.628
- CC(=O)Oc1ccncc1C(=N)O: CC(=O)Oc1ccncc1C(N)=O, -0.555, -0.554
- C=C(O)Oc1ccncc1C(N)=O: CC(=O)Oc1ccncc1C(N)=O, -0.985, -1.016
- C=C(O)Oc1ccncc1C=O: CC(=O)Oc1ccncc1C=O, -1.108, -1.138
- C=C(O)Oc1ccncc1CO: CC(=O)Oc1ccncc1CO, -1.054, -1.088
- C=C(O)Oc1ccncc1N(C)C: CC(=O)Oc1ccncc1N(C)C, -0.963, -1.024
- C=C(O)Oc1ccncc1OC(C)=O: CC(=O)Oc1ccncc1OC(C)=O, -0.916, -0.970
- C=C(O)Oc1ccncc1OC(=C)O: CC(=O)Oc1ccncc1OC(C)=O, -2.093, -2.163
- C=C(O)Oc1cnccc1OC(C)=O: CC(=O)Oc1ccncc1OC(C)=O, -0.967, -1.018